Bond lengths and angles, computed (gas phase, atoms numbered as in the SMILES, hydrogens last)

FC(F)(F)O[C@H]1CCc2nn[nH]c2C1

bond,length (Å)
F1-C2,1.340
C2-F3,1.319
C2-F4,1.340
C2-O5,1.335
O5-C6,1.446
C6-C7,1.523
C7-C8,1.533
C8-C9,1.490
C9:N10,1.362
N10:N11,1.301
N11:N12,1.347
N12:C13,1.350
C13-C14,1.487
C14-C6,1.525
C13:C9,1.368

angle,value (degrees)
F1-C2-F3,108.2
F1-C2-F4,106.2
F1-C2-O5,112.5
F3-C2-F4,108.4
F3-C2-O5,108.5
F4-C2-O5,112.8
C2-O5-C6,115.6
O5-C6-C7,109.8
O5-C6-C14,106.1
C7-C6-C14,112.6
C6-C7-C8,111.1
C7-C8-C9,108.5
C8-C9-N10,127.4
C8-C9-C13,123.7

CC(C)C(=O)/C=C/[C@H](O)C(F)(F)F

bond,length (Å)
C1-C2,1.532
C2-C3,1.518
C2-C4,1.515
C4=O5,1.214
C4-C6,1.493
C6=C7,1.332
C7-C8,1.493
C8-O9,1.402
C8-C10,1.526
C10-F11,1.327
C10-F12,1.343
C10-F13,1.335

angle,value (degrees)
C1-C2-C3,111.6
C1-C2-C4,108.6
C3-C2-C4,111.8
C2-C4-O5,122.5
C2-C4-C6,115.9
O5-C4-C6,121.5
C4-C6-C7,120.4
C6-C7-C8,123.7
C7-C8-O9,110.4
C7-C8-C10,110.6
O9-C8-C10,109.9
C8-C10-F11,112.8
C8-C10-F12,109.8
C8-C10-F13,110.8

CS[C@H]1CCCN[C@H](SC)NC1

bond,length (Å)
C1-S2,1.800
S2-C3,1.821
C3-C4,1.528
C4-C5,1.536
C5-C6,1.527
C6-N7,1.459
N7-C8,1.429
C8-S9,1.844
S9-C10,1.800
C8-N11,1.444
N11-C12,1.464
C12-C3,1.529

angle,value (degrees)
C1-S2-C3,100.3
S2-C3-C4,111.5
S2-C3-C12,105.9
C4-C3-C12,115.2
C3-C4-C5,114.6
C4-C5-C6,113.6
C5-C6-N7,113.5
C6-N7-C8,118.8
N7-C8-S9,117.0
N7-C8-N11,110.0
S9-C8-N11,104.6
C8-S9-C10,97.8
C8-N11-C12,115.3
N11-C12-C3,112.0

NN/C(=N/O)[C@H]1C[C@H](N)[C@H]2CCO[C@H]21

bond,length (Å)
N1-N2,1.412
N2-C3,1.376
C3=N4,1.288
N4-O5,1.423
C3-C6,1.502
C6-C7,1.532
C7-C8,1.531
C8-N9,1.464
C8-C10,1.548
C10-C11,1.525
C11-C12,1.517
C12-O13,1.426
O13-C14,1.441
C14-C6,1.526
C14-C10,1.540

angle,value (degrees)
N1-N2-C3,118.7
N2-C3-N4,117.8
N2-C3-C6,118.2
N4-C3-C6,123.9
C3-N4-O5,110.3
C3-C6-C7,115.0
C3-C6-C14,118.0
C7-C6-C14,102.2
C6-C7-C8,102.9
C7-C8-N9,108.7
C7-C8-C10,105.6
N9-C8-C10,108.6
C8-C10-C11,114.7
C8-C10-C14,105.6

NN/C(=N/O)[C@H]1C[C@@H](N)[C@H]2CCO[C@H]21

bond,length (Å)
N1-N2,1.416
N2-C3,1.386
C3=N4,1.285
N4-O5,1.419
C3-C6,1.501
C6-C7,1.530
C7-C8,1.532
C8-N9,1.455
C8-C10,1.539
C10-C11,1.536
C11-C12,1.517
C12-O13,1.422
O13-C14,1.430
C14-C6,1.537
C14-C10,1.552

angle,value (degrees)
N1-N2-C3,117.9
N2-C3-N4,117.8
N2-C3-C6,116.4
N4-C3-C6,125.7
C3-N4-O5,111.5
C3-C6-C7,116.0
C3-C6-C14,115.5
C7-C6-C14,103.3
C6-C7-C8,101.7
C7-C8-N9,118.4
C7-C8-C10,103.5
N9-C8-C10,112.9
C8-C10-C11,114.9
C8-C10-C14,105.4

NN/C(=N/O)[C@H]1C[C@@H](N)[C@H]2CCO[C@@H]21

bond,length (Å)
N1-N2,1.413
N2-C3,1.383
C3=N4,1.284
N4-O5,1.422
C3-C6,1.500
C6-C7,1.565
C7-C8,1.563
C8-N9,1.463
C8-C10,1.525
C10-C11,1.518
C11-C12,1.555
C12-O13,1.448
O13-C14,1.413
C14-C6,1.510
C14-C10,1.504

angle,value (degrees)
N1-N2-C3,118.3
N2-C3-N4,118.2
N2-C3-C6,116.4
N4-C3-C6,125.3
C3-N4-O5,109.8
C3-C6-C7,114.7
C3-C6-C14,115.9
C7-C6-C14,99.6
C6-C7-C8,107.6
C7-C8-N9,109.9
C7-C8-C10,101.7
N9-C8-C10,110.6
C8-C10-C11,128.7
C8-C10-C14,101.8